Computed enthalpies of isomers (gas phase, 298.15 K, from a machine-learned potential, ±0.3 kcal/mol):

C13H13NO2:

isomer,ΔH relative to the lowest isomer listed (kcal/mol)
C=CO[C@H](/C=C/c1ccc(C#N)cc1)CO,0.0
C=CO[C@H](/C=C\c1ccc(C#N)cc1)CO,1.2

C22H28N2:

isomer,ΔH relative to the lowest isomer listed (kcal/mol)
c1ccc2cc(/N=N/[C@H]3CCC[C@@H]4CCCC[C@H]4CC3)ccc2c1,0.0
c1ccc2cc(/N=N/[C@H]3CCC[C@@H]4CCCC[C@@H]4CC3)ccc2c1,1.7
c1ccc2cc(/N=N/[C@H]3CCC[C@H]4CCCC[C@H]4CC3)ccc2c1,1.8